**Bonds broken and formed (computed, gas phase, 298.15 K, bond dissociation enthalpies in kJ/mol, from a machine-learned potential, ±2 kJ/mol)**

COc1ccncc1C(F)(F)F + methane, C -> CC(F)(F)F + COc1ccncc1
Broken: C-C in COc1ccncc1C(F)(F)F 454, C-H in methane, C 438
Formed: C-C in CC(F)(F)F 430, C-H in COc1ccncc1 473
ΔH = 892 - 903 = -11 kJ/mol